Calculated conformers (isolated molecules, atoms numbered as in the SMILES, hydrogens last, ±0.4 kJ/mol):

NNC[C@H]1CCCC[C@H]1[C@@](N)(O)c1nccc2nscc12

{"conformer": "1", "shape": "H22-N1-N2-C3 86°; N1-N2-C3-C4 170°; N2-C3-C4-C5 53°; C8-C9-C10-N11 -71°; C9-C10-N11-H37 63°; C3 on C4 axial; C10 on C9 equatorial; hydrogen bond O12-H···N14 1.93 Å", "delta_e_kj_per_mol": 0.0}
{"conformer": "2", "shape": "H22-N1-N2-C3 85°; N1-N2-C3-C4 -171°; N2-C3-C4-C5 -43°; C8-C9-C10-N11 -27°; C9-C10-N11-H37 -177°; C3 on C4 equatorial; C10 on C9 axial", "delta_e_kj_per_mol": 14.8}
{"conformer": "3", "shape": "H22-N1-N2-C3 85°; N1-N2-C3-C4 62°; N2-C3-C4-C5 62°; C8-C9-C10-N11 73°; C9-C10-N11-H37 60°; C3 on C4 equatorial; C10 on C9 axial; hydrogen bond O12-H···N14 2.00 Å", "delta_e_kj_per_mol": 25.7}
{"conformer": "4", "shape": "H22-N1-N2-C3 87°; N1-N2-C3-C4 176°; N2-C3-C4-C5 66°; C8-C9-C10-N11 177°; C9-C10-N11-H37 167°; C3 on C4 equatorial; C10 on C9 axial; hydrogen bond O12-H···N14 1.92 Å", "delta_e_kj_per_mol": 26.3}
{"conformer": "5", "shape": "H22-N1-N2-C3 -95°; N1-N2-C3-C4 72°; N2-C3-C4-C5 157°; C8-C9-C10-N11 174°; C9-C10-N11-H37 46°; C3 on C4 equatorial; C10 on C9 axial; hydrogen bond O12-H···N14 1.92 Å", "delta_e_kj_per_mol": 28.0}

NNC[C@H]1CCSC[C@H](C(=O)N[C@H]2CC[C@@H](NC(F)(F)F)C2)C1

{"conformer": "1", "shape": "H24-N1-N2-C3 -83°; N1-N2-C3-C4 -176°; N2-C3-C4-C5 65°; C8-C9-C10-O11 151°; C9-C10-N12-C13 -173°", "delta_e_kj_per_mol": 0.0}
{"conformer": "2", "shape": "H24-N1-N2-C3 86°; N1-N2-C3-C4 58°; N2-C3-C4-C5 54°; C8-C9-C10-O11 125°; C9-C10-N12-C13 -179°", "delta_e_kj_per_mol": 0.3}
{"conformer": "3", "shape": "H24-N1-N2-C3 -88°; N1-N2-C3-C4 -70°; N2-C3-C4-C5 179°; C8-C9-C10-O11 -73°; C9-C10-N12-C13 -179°", "delta_e_kj_per_mol": 0.5}
{"conformer": "4", "shape": "H24-N1-N2-C3 -32°; N1-N2-C3-C4 58°; N2-C3-C4-C5 55°; C8-C9-C10-O11 131°; C9-C10-N12-C13 -178°", "delta_e_kj_per_mol": 0.7}
{"conformer": "5", "shape": "H24-N1-N2-C3 86°; N1-N2-C3-C4 173°; N2-C3-C4-C5 59°; C8-C9-C10-O11 -8°; C9-C10-N12-C13 -179°", "delta_e_kj_per_mol": 4.3}